Molecules relaxed and distorted: calculated positions (Å); atoms in the order of the SMILES, hydrogens last

# C[S@@](=O)[C@H](C=O)C[SiH3]

Relaxed:
atom x y z
C1 1.768 0.045 -1.716
S2 1.481 -1.312 -0.578
O3 2.430 -1.125 0.542
C4 -0.166 -0.753 0.077
C5 -1.170 -0.903 -1.034
O6 -1.683 0.032 -1.601
C7 -0.101 0.623 0.708
Si8 -1.484 0.916 1.942
H9 2.710 -0.175 -2.212
H10 0.962 0.103 -2.445
H11 1.852 0.968 -1.148
H12 -0.347 -1.542 0.813
H13 -1.399 -1.939 -1.334
H14 -0.155 1.386 -0.068
H15 0.856 0.725 1.228
H16 -2.794 0.708 1.297
H17 -1.407 2.290 2.472
H18 -1.351 -0.049 3.053

26.7 kcal/mol higher:
atom x y z
C1 1.768 0.045 -1.716
S2 1.481 -1.312 -0.578
O3 2.430 -1.125 0.542
C4 -0.166 -0.753 0.077
C5 -1.170 -0.903 -1.034
O6 -1.623 -0.079 -1.532
C7 -0.101 0.623 0.708
Si8 -1.484 0.916 1.942
H9 2.710 -0.175 -2.212
H10 0.962 0.103 -2.445
H11 1.852 0.968 -1.148
H12 -0.347 -1.542 0.813
H13 -1.399 -1.939 -1.334
H14 -0.155 1.386 -0.068
H15 0.856 0.725 1.228
H16 -2.794 0.708 1.297
H17 -1.407 2.290 2.472
H18 -1.351 -0.049 3.053

# O=C(O)N(C(=O)O)[N+](=O)[O-]

25.6 kcal/mol higher:
atom x y z
O1 0.528 -1.695 -0.988
C2 0.182 -0.534 -0.966
O3 -0.035 0.221 -2.033
N4 -0.029 0.162 0.198
C5 0.078 -0.323 1.541
O6 -0.166 0.404 2.449
O7 0.457 -1.581 1.626
N8 -0.474 1.553 0.105
O9 0.584 2.533 0.095
O10 -1.666 1.704 0.051
H11 0.129 -0.327 -2.810
H12 0.587 -1.955 0.730

Relaxed:
atom x y z
O1 0.528 -1.695 -0.988
C2 0.182 -0.534 -0.966
O3 -0.035 0.221 -2.033
N4 -0.029 0.162 0.198
C5 0.078 -0.323 1.541
O6 -0.166 0.404 2.449
O7 0.457 -1.581 1.626
N8 -0.474 1.553 0.105
O9 0.409 2.370 0.096
O10 -1.666 1.704 0.051
H11 0.129 -0.327 -2.810
H12 0.587 -1.955 0.730